Isomers, calculated (isolated molecules, 298.15 K)

C5H11NO2S (±0.19 kcal/mol):

| isomer | enthalpy above the lowest of these (kcal/mol) |
| --- | --- |
| CO[C@@H]1CC[C@@]1(S)NO | 0.0 |
| CO[C@@H]1CC[C@]1(S)NO | 0.4 |

C13H16FNO (±0.3 kcal/mol):

| isomer | enthalpy above the lowest of these (kcal/mol) |
| --- | --- |
| CC(C)(C)/C=N/C(=O)Cc1ccc(F)cc1 | 0.0 |
| CC(C)(C)/C=N\C(=O)Cc1ccc(F)cc1 | 2.9 |

C8H18N2O2 (±0.5 kcal/mol):

| isomer | enthalpy above the lowest of these (kcal/mol) |
| --- | --- |
| CC(=O)NC[C@@](N)(O)C(C)(C)C | 0.0 |
| CC(C)(C)CNC(=O)[C@@H](N)CO | 5.6 |
| CC(C)(C)C[C@@H](O)C(=O)NCN | 8.5 |
| CC(C)(C)[C@@H](N)C(=O)NCCO | 9.3 |
| CC(C)(C)COC(=O)[C@@H](N)CN | 11.9 |
| CN(C)CC(=O)N(C)CCCO | 31.3 |

C14H16O2 (±0.7 kcal/mol):

| isomer | enthalpy above the lowest of these (kcal/mol) |
| --- | --- |
| CC(=O)OC1=CCC[C@@H]1c1ccc(C)cc1 | 0.0 |
| CC(=O)C/C=C\c1cccc(CC(C)=O)c1 | 8.8 |
| Cc1ccc([C@@H]2CC[C@H]([C@H]3CO3)C2=O)cc1 | 24.6 |
| C=CC[C@@H](O)/C=C\C(=O)c1ccc(C)cc1 | 26.3 |
| CC#CCC(=O)C[C@@H](O)c1ccc(C)cc1 | 36.2 |